Heats of reaction (calculated, isolated molecules, 298.15 K, ±0.8 kcal/mol)

reaction: type | heat of reaction (kcal/mol)
- COC(C)(O)CC=Cc1cccc(C#N)c1 = CC(=O)CC=Cc1cccc(C#N)c1 + methanol, CO: reverse of the addition of methanol to the carbonyl group | 10.5
- CC(=O)CC(O)Cc1cccc(C(N)=O)c1 = CC(=O)CC=Cc1cccc(C(N)=O)c1 + water, O: reverse of the addition of water to the C=C bond | 9.6
- CC(=O)CC(Cl)Cc1cccc(CO)c1 = CC(=O)CC=Cc1cccc(CO)c1 + hydrogen chloride, Cl: reverse of the addition of hydrogen chloride to the C=C bond | 15.7
- CN=C(C)CC=Cc1cccc(F)c1 + water, O = CC(=O)CC=Cc1cccc(F)c1 + methylamine, CN: reverse of the imine formation with methylamine | 0.5
- Nc1cccc(C=CCC(=O)CCl)c1 + hydrogen chloride, Cl = CC(=O)CC=Cc1cccc(N)c1 + chlorine, ClCl: reverse of the chlorination of a saturated carbon | 25.2
- CC(=O)CC=Cc1cc(NC(C)=O)ccc1Cl + hydrogen chloride, Cl = CC(=O)CC=Cc1cccc(NC(C)=O)c1 + chlorine, ClCl: reverse of the chlorination of the aromatic ring | 29.1